# Effects of one substituent (computed, gas phase, 298.15 K, machine-learned potential, ±0.5 kcal/mol)

## Bond dissociation enthalpy

substituent: molecule, product, bond dissociation enthalpy (kcal/mol)
- 2-thienyl: NC(=O)C(Nc1cccs1)C(=O)O, NC(=O)C([C]=O)Nc1cccs1 + [OH], 113.7
- dimethylphosphino: CP(C)NC(C(N)=O)C(=O)O, CP(C)NC([C]=O)C(N)=O + [OH], 114.1
- phenoxy: NC(=O)C(NOc1ccccc1)C(=O)O, NC(=O)C([C]=O)NOc1ccccc1 + [OH], 114.1
- cyanomethyl: N#CCNC(C(N)=O)C(=O)O, N#CCNC([C]=O)C(N)=O + [OH], 114.2
- H: NC(=O)C(N)C(=O)O, NC(=O)C(N)[C]=O + [OH], 114.4

- phenyl: CON1CCC(c2ccccc2)C1, CON1C[CH]C(c2ccccc2)C1 + [H], 97.8
- methyl: CON1CCC(C)C1, CON1C[CH]C(C)C1 + [H], 97.9
- dimethylamino: CON1CCC(N(C)C)C1, CON1C[CH]C(N(C)C)C1 + [H], 99.1
- methoxy: COC1CCN(OC)C1, COC1[CH]CN(OC)C1 + [H], 99.6
- nitro: CON1CCC([N+](=O)[O-])C1, CON1C[CH]C([N+](=O)[O-])C1 + [H], 99.8

## Deprotonation enthalpy

substituent: molecule, product, deprotonation enthalpy (kcal/mol)
- nitro: O=C(C[N+](=O)[O-])C(O)CCO, O=C(C[N+](=O)[O-])C([O-])CCO, 347.7
- chloromethyl: O=C(CCCl)C(O)CCO, O=C(CCCl)C([O-])CCO, 352.8
- methoxymethyl: COCCC(=O)C(O)CCO, COCCC(=O)C([O-])CCO, 356.1
- H: CC(=O)C(O)CCO, CC(=O)C([O-])CCO, 358.1
- 4-aminophenyl: Nc1ccc(CC(=O)C(O)CCO)cc1, Nc1ccc(CC(=O)C([O-])CCO)cc1, 358.3